# Conformers (computed, isolated molecules, atoms numbered as in the SMILES, hydrogens last, ±0.1 kcal/mol)

## O=C1[C@@H](B(O)O)CC[C@@H]1Cl

conformer  shape                                                                                 relative energy (kcal/mol)
1          C2-C3-B4-O5 146°; C3-B4-O5-H12 178°; C3-B4-O6-H13 5°; hydrogen bond O6-H···O1 2.02 Å  0.00
2          C2-C3-B4-O5 149°; C3-B4-O5-H12 -1°; C3-B4-O6-H13 4°; hydrogen bond O6-H···O1 2.00 Å   3.36
3          C2-C3-B4-O5 152°; C3-B4-O5-H12 -1°; C3-B4-O6-H13 4°; hydrogen bond O6-H···O1 2.01 Å   3.67
4          C2-C3-B4-O5 -110°; C3-B4-O5-H12 177°; C3-B4-O6-H13 -179°                              6.94

## O=C1[C@@H](Cl)CC[C@@H]1C1CC1

conformer  shape              relative energy (kcal/mol)
1          C6-C7-C8-C9 162°   0.00
2          C6-C7-C8-C9 -23°   0.06
3          C6-C7-C8-C9 85°    0.08
4          C6-C7-C8-C9 -162°  0.20
5          C6-C7-C8-C9 33°    0.42

## O=C1[C@H](C2CC2)CC[C@@H]1Cl

conformer  shape              relative energy (kcal/mol)
1          C2-C3-C4-C5 152°   0.00
2          C2-C3-C4-C5 38°    0.08
3          C2-C3-C4-C5 46°    0.69
4          C2-C3-C4-C5 83°    1.00
5          C2-C3-C4-C5 -167°  1.36

## O=C1[C@@H](Cl)CC[C@@H]1c1ccc(C(F)(F)F)cc1

conformer  shape                                    relative energy (kcal/mol)
1          C6-C7-C8-C9 -10°; C10-C11-C12-F13 -153°  0.00
2          C6-C7-C8-C9 -9°; C10-C11-C12-F13 33°     0.01
3          C6-C7-C8-C9 0°; C10-C11-C12-F13 92°      0.10
4          C6-C7-C8-C9 71°; C10-C11-C12-F13 -152°   0.82